**Tautomeric equilibria, computed (gas phase, 298.15 K, from a machine-learned potential, ±2 kJ/mol)**

tautomer A: tautomer B | ΔH (A to B) (kJ/mol) | ΔG (A to B) (kJ/mol) | B at equilibrium (%)
- O=C=Cc1ccc([N+](=O)[O-])cc1: O=[N+]([O-])c1ccc(C#CO)cc1 | 129.8 | 125.8 | <1